Conformers, computed (isolated molecules, atoms numbered as in the SMILES, hydrogens last, machine-learned potential, ±0.4 kJ/mol)

CC#C[C@H]1C[C@@H]1O[C@@H](Br)OC(F)(F)F:

conformer	shape	ΔE (kJ/mol)
1	C5-C6-O7-C8 -163°; C6-O7-C8-Br9 -66°; O7-C8-O10-C11 94°; C8-O10-C11-F12 62°	0.00
2	C5-C6-O7-C8 -163°; C6-O7-C8-Br9 -66°; O7-C8-O10-C11 95°; C8-O10-C11-F12 61°	0.02
3	C5-C6-O7-C8 -148°; C6-O7-C8-Br9 168°; O7-C8-O10-C11 141°; C8-O10-C11-F12 57°	3.52
4	C5-C6-O7-C8 -147°; C6-O7-C8-Br9 169°; O7-C8-O10-C11 140°; C8-O10-C11-F12 -63°	3.57
5	C5-C6-O7-C8 -150°; C6-O7-C8-Br9 167°; O7-C8-O10-C11 141°; C8-O10-C11-F12 58°	3.62

CC#C[C@@H]1CC[C@H](C(=O)C[C@H]2CCCC[C@@H]2C(N)=O)CC1:

conformer	shape	ΔE (kJ/mol)
1	C6-C7-C8-O9 15°; C7-C8-C10-C11 -174°; C8-C10-C11-C12 163°; C15-C16-C17-N18 178°; C16-C17-N18-H43 -8°; hydrogen bond N18-H···O9 2.01 Å	0.00
2	C6-C7-C8-O9 -18°; C7-C8-C10-C11 167°; C8-C10-C11-C12 165°; C15-C16-C17-N18 163°; C16-C17-N18-H43 2°	10.46
3	C6-C7-C8-O9 6°; C7-C8-C10-C11 -157°; C8-C10-C11-C12 62°; C15-C16-C17-N18 67°; C16-C17-N18-H43 9°	21.06
4	C6-C7-C8-O9 -101°; C7-C8-C10-C11 -176°; C8-C10-C11-C12 164°; C15-C16-C17-N18 178°; C16-C17-N18-H43 -9°; hydrogen bond N18-H···O9 2.02 Å	22.33

CC#C[C@H]1CCN(C(=O)N/C=N/O)[C@H]1SC:

conformer	shape	ΔE (kJ/mol)
1	C6-N7-C8-O9 -3°; N7-C8-N10-C11 -179°; C8-N10-C11-N12 168°; C11-N12-O13-H27 179°; N7-C14-S15-C16 -157°	0.00
2	C6-N7-C8-O9 10°; N7-C8-N10-C11 -178°; C8-N10-C11-N12 172°; C11-N12-O13-H27 179°; N7-C14-S15-C16 35°	5.39
3	C6-N7-C8-O9 -169°; N7-C8-N10-C11 179°; C8-N10-C11-N12 -175°; C11-N12-O13-H27 -178°; N7-C14-S15-C16 -152°	9.95
4	C6-N7-C8-O9 10°; N7-C8-N10-C11 -179°; C8-N10-C11-N12 173°; C11-N12-O13-H27 180°; N7-C14-S15-C16 -175°	10.12
5	C6-N7-C8-O9 6°; N7-C8-N10-C11 -176°; C8-N10-C11-N12 172°; C11-N12-O13-H27 180°; N7-C14-S15-C16 -50°	11.28

CC#C[C@H]1CCN(C(=O)N/C=N/O)[C@@H]1SC:

conformer	shape	ΔE (kJ/mol)
1	C6-N7-C8-O9 -7°; N7-C8-N10-C11 178°; C8-N10-C11-N12 -169°; C11-N12-O13-H27 -179°; N7-C14-S15-C16 -47°	0.00
2	C6-N7-C8-O9 -3°; N7-C8-N10-C11 179°; C8-N10-C11-N12 -171°; C11-N12-O13-H27 180°; N7-C14-S15-C16 -49°	0.99
3	C6-N7-C8-O9 -2°; N7-C8-N10-C11 178°; C8-N10-C11-N12 -169°; C11-N12-O13-H27 -179°; N7-C14-S15-C16 -48°	0.99
4	C6-N7-C8-O9 166°; N7-C8-N10-C11 -178°; C8-N10-C11-N12 177°; C11-N12-O13-H27 180°; N7-C14-S15-C16 164°	6.62
5	C6-N7-C8-O9 166°; N7-C8-N10-C11 -178°; C8-N10-C11-N12 177°; C11-N12-O13-H27 180°; N7-C14-S15-C16 164°	6.63

CC#C[C@H]1CCN(C(=O)N/C=N\O)[C@H]1SC:

conformer	shape	ΔE (kJ/mol)
1	C6-N7-C8-O9 -2°; N7-C8-N10-C11 178°; C8-N10-C11-N12 172°; C11-N12-O13-H27 -178°; N7-C14-S15-C16 -155°	0.00
2	C6-N7-C8-O9 -169°; N7-C8-N10-C11 180°; C8-N10-C11-N12 -179°; C11-N12-O13-H27 -180°; N7-C14-S15-C16 -56°	3.39
3	C6-N7-C8-O9 9°; N7-C8-N10-C11 -180°; C8-N10-C11-N12 174°; C11-N12-O13-H27 -179°; N7-C14-S15-C16 35°	6.57
4	C6-N7-C8-O9 9°; N7-C8-N10-C11 180°; C8-N10-C11-N12 175°; C11-N12-O13-H27 -180°; N7-C14-S15-C16 35°	6.60
5	C6-N7-C8-O9 -171°; N7-C8-N10-C11 179°; C8-N10-C11-N12 -178°; C11-N12-O13-H27 179°; N7-C14-S15-C16 -152°	8.59

CC#C[C@H]1CCN(C(=O)N/C=N\O)[C@@H]1SC:

conformer	shape	ΔE (kJ/mol)
1	C6-N7-C8-O9 0°; N7-C8-N10-C11 -179°; C8-N10-C11-N12 -173°; C11-N12-O13-H27 178°; N7-C14-S15-C16 165°	0.00
2	C6-N7-C8-O9 168°; N7-C8-N10-C11 -180°; C8-N10-C11-N12 -180°; C11-N12-O13-H27 -180°; N7-C14-S15-C16 60°	0.83
3	C6-N7-C8-O9 -7°; N7-C8-N10-C11 -179°; C8-N10-C11-N12 -174°; C11-N12-O13-H27 179°; N7-C14-S15-C16 -47°	2.72
4	C6-N7-C8-O9 -6°; N7-C8-N10-C11 -179°; C8-N10-C11-N12 -174°; C11-N12-O13-H27 179°; N7-C14-S15-C16 -45°	2.73
5	C6-N7-C8-O9 -3°; N7-C8-N10-C11 -178°; C8-N10-C11-N12 -174°; C11-N12-O13-H27 180°; N7-C14-S15-C16 -49°	3.60